Calculated conformers of COC(=O)c1cccc2c(N[C@@H]3SCC[C@@H]4NC[C@H]43)nccc12 (isolated molecules, atoms numbered as in the SMILES, hydrogens last, machine-learned potential, ±0.004 eV)

conformer,shape,ΔE (eV)
1,C1-O2-C3-O4 0°; O2-C3-C5-C6 -154°; C9-C10-N11-C12 168°; C10-N11-C12-S13 -83°; N11 on C12 equatorial; N17 on C16 equatorial; C18 on C19 equatorial,0.000
2,C1-O2-C3-O4 2°; O2-C3-C5-C6 18°; C9-C10-N11-C12 61°; C10-N11-C12-S13 -142°; N11 on C12 equatorial; N17 on C16 equatorial; C18 on C19 equatorial,0.059
3,C1-O2-C3-O4 1°; O2-C3-C5-C6 20°; C9-C10-N11-C12 172°; C10-N11-C12-S13 -164°,0.140
4,C1-O2-C3-O4 -1°; O2-C3-C5-C6 -22°; C9-C10-N11-C12 171°; C10-N11-C12-S13 -160°,0.140